Computed vibrations (gas phase, harmonic)

[SiH3]CC1CCC1, C5H12Si

Harmonic vibrations (cm^-1): 76, 121, 135, 184, 320, 392, 517, 555, 655, 750, 776, 794, 835, 910, 938, 947, 956, 966, 970, 984, 1024, 1076, 1128, 1191, 1207, 1232, 1256, 1264, 1267, 1283, 1301, 1384, 1451, 1482, 1491, 1517, 2240, 2245, 2246, 3018, 3034, 3049, 3054, 3068, 3068, 3111, 3113, 3131
Zero-point energy: 405 kJ/mol
Entropy at 298.15 K (vibrations below 60 cm^-1 counted as 60): 358.1 J/(mol K)
Rotational constants (GHz): 7.261, 1.429, 1.282

[SiH3]C[SiH2]C1CC1, C4H12Si2

Harmonic vibrations (cm^-1): 53, 69, 120, 147, 175, 238, 308, 484, 541, 568, 629, 690, 726, 777, 804, 810, 839, 868, 893, 930, 957, 966, 972, 975, 1026, 1045, 1067, 1084, 1089, 1133, 1204, 1217, 1322, 1404, 1480, 1513, 2219, 2226, 2241, 2243, 2252, 3031, 3086, 3136, 3140, 3146, 3222, 3235
Zero-point energy: 373 kJ/mol
Entropy at 298.15 K (vibrations below 60 cm^-1 counted as 60): 392.0 J/(mol K)
Rotational constants (GHz): 3.639, 1.366, 1.075

[SiH3]C[SiH2][C@@H]1CO1, C3H10OSi2

Harmonic vibrations (cm^-1): 41, 77, 92, 126, 170, 235, 354, 461, 550, 566, 624, 693, 738, 782, 822, 844, 858, 918, 950, 967, 972, 975, 982, 1035, 1080, 1095, 1166, 1177, 1262, 1354, 1409, 1527, 2236, 2241, 2247, 2250, 2257, 3032, 3091, 3106, 3110, 3200
Zero-point energy: 309 kJ/mol
Entropy at 298.15 K (vibrations below 60 cm^-1 counted as 60): 392.5 J/(mol K)
Rotational constants (GHz): 5.567, 1.018, 0.941

[SiH3]Cc1ccco1, C5H8OSi

Harmonic vibrations (cm^-1): 37, 106, 123, 284, 331, 512, 543, 608, 647, 736, 738, 769, 813, 843, 873, 900, 942, 948, 964, 969, 1027, 1090, 1133, 1178, 1200, 1261, 1285, 1423, 1442, 1552, 1637, 2248, 2257, 2269, 3050, 3108, 3256, 3268, 3295
Zero-point energy: 297 kJ/mol
Entropy at 298.15 K (vibrations below 60 cm^-1 counted as 60): 359.8 J/(mol K)
Rotational constants (GHz): 5.642, 1.288, 1.191

[SiH3][SiH2]Cc1ccco1, C5H10OSi2

Harmonic vibrations (cm^-1): 28, 46, 91, 124, 150, 293, 332, 366, 433, 502, 534, 608, 621, 668, 695, 729, 743, 788, 813, 841, 874, 899, 908, 946, 948, 955, 960, 1027, 1088, 1131, 1175, 1192, 1259, 1280, 1421, 1442, 1552, 1636, 2224, 2234, 2238, 2244, 2248, 3048, 3108, 3256, 3267, 3294
Zero-point energy: 342 kJ/mol
Entropy at 298.15 K (vibrations below 60 cm^-1 counted as 60): 411.8 J/(mol K)
Rotational constants (GHz): 2.286, 0.960, 0.823

[SiH3][SiH2]Cc1ccncc1, C6H11NSi2

Harmonic vibrations (cm^-1): 26, 51, 87, 115, 144, 244, 335, 368, 384, 427, 489, 499, 518, 600, 670, 677, 690, 750, 774, 828, 845, 856, 882, 910, 946, 955, 959, 979, 1003, 1008, 1086, 1091, 1130, 1180, 1240, 1256, 1270, 1368, 1447, 1460, 1530, 1607, 1645, 2223, 2230, 2234, 2244, 2254, 3046, 3102, 3168, 3169, 3184, 3188
Zero-point energy: 391 kJ/mol
Entropy at 298.15 K (vibrations below 60 cm^-1 counted as 60): 425.0 J/(mol K)
Rotational constants (GHz): 1.974, 0.732, 0.624